Acidities, calculated (gas phase, 298.15 K, machine-learned potential, ±1.9 kJ/mol)

C#CCN=CCC1CC1:

{"ion_formed": "[C-]#CCN=CCC1CC1", "atom": "C", "deprotonation_enthalpy_kj_per_mol": 1570.5}

C#CCN=CCC=O:

{"ion_formed": "C#CCN=C[CH-]C=O", "atom": "C", "deprotonation_enthalpy_kj_per_mol": 1415.0}
{"ion_formed": "[C-]#CCN=CCC=O", "atom": "C", "deprotonation_enthalpy_kj_per_mol": 1547.2}

C#CCN=CCCN:

{"ion_formed": "[C-]#CCN=CCCN", "atom": "C", "deprotonation_enthalpy_kj_per_mol": 1565.7}
{"ion_formed": "C#CCN=CCC[NH-]", "atom": "N", "deprotonation_enthalpy_kj_per_mol": 1630.5}